Tautomers, computed (gas phase, 298.15 K, ±0.3 to 0.7 kcal/mol)

tautomer A	tautomer B	ΔH (A to B) (kcal/mol)	ΔG (A to B) (kcal/mol)
N=C(O)CCCCCN	NCCCCCC(N)=O	-12.9	-12.2
NCCCCC=C(N)O	NCCCCCC(N)=O	-22.9	-22.4
C=C(O)OC(N)(O)CS(C)(=O)=O	CC(=O)OC(N)(O)CS(C)(=O)=O	-28.0	-27.8
C=C(O)C=NOC(O)=CSC	CSCC(=O)ON=CC(C)=O	-27.9	-28.8
C=C(O)C=NOC(=O)CSC	CSCC(=O)ON=CC(C)=O	-7.6	-8.5
CSC=C(O)ON=CC(C)=O	CSCC(=O)ON=CC(C)=O	-18.6	-18.8
C=C(O)Cc1cccc(C=CS(C)(=O)=O)c1	CC(=O)Cc1cccc(C=CS(C)(=O)=O)c1	-11.5	-12.0
CC(O)=Cc1cccc(C=CS(C)(=O)=O)c1	CC(=O)Cc1cccc(C=CS(C)(=O)=O)c1	-7.0	-7.5
C=C(O)Oc1ccncc1C(=O)OC	COC(=O)c1cnccc1OC(C)=O	-24.1	-24.8
COCC(O)N=O	COCC(=O)NO	-26.2	-25.7
COC=C(O)NO	COCC(=O)NO	-23.3	-23.3
COCC(O)=NO	COCC(=O)NO	-4.0	-4.1